Distorted molecules: calculated positions (bohr), relaxed positions (bohr), forces (hartree/bohr, ±0.00018) and work on the way back, half of force times distance (hartree); atoms in the order of the SMILES, hydrogens last

**FC/C=C\C=C/c1ccccc1**

23
positions, relaxed positions, forces, work
F 5.625 7.899 -0.673 5.628 7.658 -0.756 0.0022 -0.0083 -0.0119 0.0015
C 4.536 6.232 1.023 4.466 6.274 1.158 -0.0186 0.1292 0.0966 0.0099
C 4.435 3.779 0.391 4.469 3.549 0.456 -0.1114 -0.1284 0.0001 0.0129
C 2.441 1.962 0.682 2.490 1.965 0.580 0.0184 -0.0015 -0.0224 0.0016
C -0.113 2.461 1.865 -0.018 2.590 1.514 0.0428 -0.0418 -0.0632 0.0104
C -2.079 0.909 1.396 -2.061 1.077 1.396 -0.0370 0.0432 0.0441 0.0033
C -2.082 -1.498 0.141 -2.246 -1.399 0.148 -0.0341 0.0071 0.0083 0.0032
C -1.169 -1.876 -2.341 -1.160 -1.874 -2.213 -0.0549 -0.0550 0.0891 0.0054
C -1.545 -4.294 -3.400 -1.404 -4.230 -3.350 0.0421 0.0537 -0.0029 0.0046
C -2.784 -6.037 -2.053 -2.742 -6.146 -2.152 -0.0225 0.0209 0.0199 -0.0026
C -3.927 -5.324 0.339 -3.861 -5.688 0.183 -0.0196 -0.1819 -0.0755 0.0383
C -3.707 -3.265 1.526 -3.630 -3.329 1.310 0.1301 0.0642 -0.1918 0.0237
H 5.640 6.653 2.940 5.557 6.607 2.876 -0.0187 -0.0133 -0.0362 0.0022
H 2.576 6.920 1.417 2.572 7.032 1.402 0.0150 0.0030 -0.0035 0.0002
H 6.009 2.988 -0.147 6.269 2.834 -0.201 0.0861 -0.0424 -0.0389 0.0155
H 2.658 -0.151 -0.327 2.791 0.026 0.004 0.0033 0.0620 0.0377 0.0119
H -0.327 4.320 2.319 -0.252 4.379 2.476 -0.0131 0.0440 0.0301 0.0032
H -4.066 1.516 2.385 -3.765 1.714 2.337 0.0500 -0.0154 -0.0281 0.0067
H -0.206 -0.444 -3.103 -0.166 -0.377 -3.183 0.0350 0.0492 -0.0366 0.0038
H -0.301 -4.333 -4.989 -0.562 -4.560 -5.182 -0.0092 -0.0275 -0.0218 0.0064
H -3.194 -7.768 -2.911 -2.932 -7.975 -3.041 -0.0035 -0.0286 -0.0018 0.0026
H -4.861 -7.107 1.047 -4.919 -7.162 1.120 0.0010 0.0288 0.0052 -0.0006
H -4.373 -3.117 3.072 -4.512 -2.973 3.122 -0.0833 0.0390 0.2035 0.0137

Sum of the work: 0.1778 hartree. Energy above the relaxed shape: 0.1720 hartree

**C#CCCNC(=O)[C@H](N)OC(C)=O**

25
positions, relaxed positions, forces, work
C 1.456 -5.417 1.064 1.456 -5.417 1.064 0.0000 0.0002 0.0005 0.0000
C 2.262 -3.646 2.251 2.262 -3.646 2.251 -0.0001 -0.0001 0.0001 0.0000
C 3.267 -1.439 3.571 3.267 -1.439 3.571 -0.0003 -0.0002 0.0000 0.0000
C 4.437 0.465 1.733 4.437 0.465 1.733 -0.0001 0.0013 0.0003 0.0000
N 2.634 1.362 -0.118 2.634 1.362 -0.118 -0.0025 0.0029 0.0034 0.0000
C 0.748 2.921 0.596 0.748 2.921 0.596 0.0053 -0.0042 0.0010 0.0000
O 0.603 3.910 2.672 0.603 3.910 2.672 -0.0021 0.0015 0.0003 0.0000
C -1.308 3.313 -1.401 -1.308 3.313 -1.401 0.0069 0.0122 -0.0008 0.0000
N -2.611 5.560 -0.879 -2.611 5.560 -0.879 -0.0014 -0.0041 0.0006 0.0000
O -2.990 1.095 -1.195 -2.990 1.095 -1.195 0.0160 -0.0320 -0.0275 0.0000
C -2.401 -0.920 -2.614 -2.401 -0.920 -2.614 0.1026 0.0132 -0.0632 0.0000
C -4.303 -2.992 -2.301 -4.303 -2.992 -2.301 0.0129 -0.0004 -0.0093 0.0000
O 0.008 -1.078 -4.348 -0.548 -1.041 -3.949 -0.1376 0.0118 0.1012 0.0587
H 0.769 -6.996 0.037 0.769 -6.996 0.037 0.0001 -0.0001 -0.0004 0.0000
H 4.694 -2.033 4.933 4.694 -2.033 4.933 0.0000 0.0001 0.0000 0.0000
H 1.759 -0.505 4.619 1.759 -0.505 4.619 0.0002 0.0000 0.0000 0.0000
H 6.008 -0.391 0.722 6.008 -0.391 0.722 -0.0001 0.0000 -0.0002 0.0000
H 5.130 2.083 2.797 5.130 2.083 2.797 0.0002 -0.0002 0.0001 0.0000
H 2.371 0.369 -1.725 2.371 0.369 -1.725 -0.0019 -0.0024 -0.0056 0.0000
H -0.550 3.287 -3.309 -0.550 3.287 -3.309 -0.0008 -0.0027 -0.0003 0.0000
H -4.207 5.744 -1.900 -4.207 5.744 -1.900 0.0002 0.0010 -0.0006 0.0000
H -2.943 5.740 0.993 -2.943 5.740 0.993 0.0005 0.0007 0.0005 0.0000
H -6.201 -2.265 -2.596 -6.201 -2.265 -2.596 0.0005 0.0021 -0.0008 0.0000
H -3.892 -4.498 -3.627 -3.892 -4.498 -3.627 -0.0004 -0.0007 0.0001 0.0000
H -4.189 -3.703 -0.374 -4.189 -3.703 -0.374 0.0018 0.0005 0.0007 0.0000

Sum of the work: 0.0587 hartree. Energy above the relaxed shape: 0.0885 hartree